**Calculated conformers (isolated molecules, atoms numbered as in the SMILES, hydrogens last, machine-learned potential, ±0.4 kJ/mol)**

C#CC(=O)/C=C/[C@H](O)COC:

conformer: shape, energy above the lowest (kJ/mol)
1: C2-C3-C5-C6 -1°; C5-C6-C7-O8 -139°; C6-C7-O8-H16 -165°; C6-C7-C9-O10 174°; C7-C9-O10-C11 -174°; hydrogen bond O8-H···O10 2.19 Å, 0.0
2: C2-C3-C5-C6 1°; C5-C6-C7-O8 7°; C6-C7-O8-H16 -158°; C6-C7-C9-O10 175°; C7-C9-O10-C11 80°; hydrogen bond O8-H···O10 2.22 Å, 1.3
3: C2-C3-C5-C6 -1°; C5-C6-C7-O8 -122°; C6-C7-O8-H16 -80°; C6-C7-C9-O10 66°; C7-C9-O10-C11 176°; hydrogen bond O8-H···O10 2.21 Å, 2.4
4: C2-C3-C5-C6 0°; C5-C6-C7-O8 144°; C6-C7-O8-H16 -172°; C6-C7-C9-O10 176°; C7-C9-O10-C11 -176°; hydrogen bond O8-H···O10 2.22 Å, 3.4
5: C2-C3-C5-C6 -179°; C5-C6-C7-O8 -3°; C6-C7-O8-H16 -79°; C6-C7-C9-O10 68°; C7-C9-O10-C11 176°; hydrogen bond O8-H···O10 2.24 Å, 4.0

C=Cc1c(SCNO)csc1C(N)=O:

1: C1-C2-C3-C4 -128°; C3-C4-S5-C6 77°; C4-S5-C6-N7 73°; S5-C6-N7-O8 79°; C6-N7-O8-H21 -113°, 0.0
2: C1-C2-C3-C4 -29°; C3-C4-S5-C6 -63°; C4-S5-C6-N7 -81°; S5-C6-N7-O8 64°; C6-N7-O8-H21 122°, 1.8
3: C1-C2-C3-C4 -28°; C3-C4-S5-C6 -66°; C4-S5-C6-N7 -69°; S5-C6-N7-O8 -80°; C6-N7-O8-H21 114°, 3.7
4: C1-C2-C3-C4 -31°; C3-C4-S5-C6 -66°; C4-S5-C6-N7 -69°; S5-C6-N7-O8 -171°; C6-N7-O8-H21 -121°, 3.9
5: C1-C2-C3-C4 32°; C3-C4-S5-C6 67°; C4-S5-C6-N7 72°; S5-C6-N7-O8 -166°; C6-N7-O8-H21 -122°, 5.4

CC(C)(C)COC(=O)CS(C)(=O)=O:

1: C1-C2-C5-O6 62°; C2-C5-O6-C7 -173°; C5-O6-C7-O8 -3°; O6-C7-C9-S10 -103°; C7-C9-S10-C11 -70°, 0.0
2: C1-C2-C5-O6 -178°; C2-C5-O6-C7 -174°; C5-O6-C7-O8 -2°; O6-C7-C9-S10 -105°; C7-C9-S10-C11 -69°, 0.1
3: C1-C2-C5-O6 -57°; C2-C5-O6-C7 -151°; C5-O6-C7-O8 -4°; O6-C7-C9-S10 -100°; C7-C9-S10-C11 -69°, 0.2
4: C1-C2-C5-O6 -175°; C2-C5-O6-C7 -100°; C5-O6-C7-O8 -3°; O6-C7-C9-S10 -53°; C7-C9-S10-C11 81°, 3.7